Computed conformers (isolated molecules, atoms numbered as in the SMILES, hydrogens last, ±0.4 kJ/mol):

CN(C)/C=C/[C@H](O)c1ccc(N)cc1:

conformer: shape, ΔE (kJ/mol)
- 1: C1-N2-C4-C5 -9°; C4-C5-C6-O7 -117°; C5-C6-O7-H24 41°; C5-C6-C8-C9 -77°; C10-C11-N12-H27 -156°, 0.0
- 2: C1-N2-C4-C5 146°; C4-C5-C6-O7 -111°; C5-C6-O7-H24 42°; C5-C6-C8-C9 -74°; C10-C11-N12-H27 29°, 0.4
- 3: C1-N2-C4-C5 -8°; C4-C5-C6-O7 112°; C5-C6-O7-H24 -34°; C5-C6-C8-C9 -75°; C10-C11-N12-H27 -28°, 2.1
- 4: C1-N2-C4-C5 144°; C4-C5-C6-O7 7°; C5-C6-O7-H24 -166°; C5-C6-C8-C9 -124°; C10-C11-N12-H27 -156°, 2.8
- 5: C1-N2-C4-C5 -9°; C4-C5-C6-O7 -119°; C5-C6-O7-H24 -166°; C5-C6-C8-C9 -107°; C10-C11-N12-H27 156°, 3.0

CN(C)/C=C\[C@H](O)c1ccc(N)cc1:

- 1: C1-N2-C4-C5 -132°; C4-C5-C6-O7 9°; C5-C6-O7-H24 -5°; C5-C6-C8-C9 -78°; C10-C11-N12-H27 155°, 0.0
- 2: C1-N2-C4-C5 -131°; C4-C5-C6-O7 6°; C5-C6-O7-H24 -2°; C5-C6-C8-C9 -80°; C10-C11-N12-H27 156°, 0.1
- 3: C1-N2-C4-C5 -147°; C4-C5-C6-O7 36°; C5-C6-O7-H24 -37°; C5-C6-C8-C9 141°; C10-C11-N12-H27 155°, 0.4
- 4: C1-N2-C4-C5 91°; C4-C5-C6-O7 30°; C5-C6-O7-H24 -31°; C5-C6-C8-C9 -51°; C10-C11-N12-H27 28°, 0.7
- 5: C1-N2-C4-C5 -81°; C4-C5-C6-O7 -32°; C5-C6-O7-H24 28°; C5-C6-C8-C9 -90°; C10-C11-N12-H27 28°, 2.4

COC(=O)[C@H](O)/C=C\C(C)=O:

- 1: C1-O2-C3-O4 -2°; O2-C3-C5-O6 175°; C3-C5-O6-H16 7°; C3-C5-C7-C8 -100°; C7-C8-C9-C10 -168°; hydrogen bond O6-H···O4 2.02 Å, 0.0
- 2: C1-O2-C3-O4 1°; O2-C3-C5-O6 -164°; C3-C5-O6-H16 -62°; C3-C5-C7-C8 91°; C7-C8-C9-C10 176°; hydrogen bond O6-H···O11 1.80 Å, 6.0
- 3: C1-O2-C3-O4 1°; O2-C3-C5-O6 -66°; C3-C5-O6-H16 60°; C3-C5-C7-C8 -69°; C7-C8-C9-C10 180°, 6.7
- 4: C1-O2-C3-O4 2°; O2-C3-C5-O6 -169°; C3-C5-O6-H16 -10°; C3-C5-C7-C8 -96°; C7-C8-C9-C10 -12°; hydrogen bond O6-H···O4 2.06 Å, 8.1
- 5: C1-O2-C3-O4 0°; O2-C3-C5-O6 -177°; C3-C5-O6-H16 166°; C3-C5-C7-C8 -167°; C7-C8-C9-C10 162°; hydrogen bond O6-H···O11 1.98 Å, 9.9

COC(=O)[C@H](O)/C=C\[C@@H]1CO1:

- 1: C1-O2-C3-O4 1°; O2-C3-C5-O6 -174°; C3-C5-O6-H16 -4°; C3-C5-C7-C8 129°; C7-C8-C9-C10 -142°; hydrogen bond O6-H···O4 2.02 Å, 0.0
- 2: C1-O2-C3-O4 -1°; O2-C3-C5-O6 -179°; C3-C5-O6-H16 2°; C3-C5-C7-C8 -105°; C7-C8-C9-C10 78°; hydrogen bond O6-H···O4 2.03 Å, 0.5
- 3: C1-O2-C3-O4 2°; O2-C3-C5-O6 -171°; C3-C5-O6-H16 -6°; C3-C5-C7-C8 -96°; C7-C8-C9-C10 -75°; hydrogen bond O6-H···O4 2.05 Å, 3.1
- 4: C1-O2-C3-O4 2°; O2-C3-C5-O6 -169°; C3-C5-O6-H16 -10°; C3-C5-C7-C8 99°; C7-C8-C9-C10 -89°; hydrogen bond O6-H···O4 2.05 Å, 4.7
- 5: C1-O2-C3-O4 2°; O2-C3-C5-O6 -170°; C3-C5-O6-H16 -9°; C3-C5-C7-C8 95°; C7-C8-C9-C10 -86°; hydrogen bond O6-H···O4 2.05 Å, 4.8